Computed tautomers (gas phase, 298.15 K, ±1.6 kJ/mol)

| tautomer A | tautomer B | ΔH (A to B) (kJ/mol) | ΔG (A to B) (kJ/mol) | B at equilibrium (%) |
| --- | --- | --- | --- | --- |
| C=C(C)C(=N)CCN | C=C(C)C(N)=CCN | 8.7 | 8.9 | 3 |
| Nc1cc(NO)ns1 | N=C1CC(N=O)NS1 | 125.8 | 127.2 | <1 |
| Nc1cc(NO)ns1 | NC1=CC(N=O)NS1 | 148.3 | 148.1 | <1 |
| Nc1cc(NO)ns1 | N=C1CC(NO)=NS1 | 43.9 | 43.6 | <1 |
| Nc1cc(NO)ns1 | N=c1cc(NO)[nH]s1 | 72.3 | 73.4 | <1 |
| Nc1[nH]ncc1B(O)O | NC1=NN=CC1B(O)O | 66.6 | 65.9 | <1 |
| Nc1[nH]ncc1B(O)O | N=c1[nH][nH]cc1B(O)O | 57.5 | 60.9 | <1 |
| Nc1[nH]ncc1B(O)O | N=C1NN=CC1B(O)O | 86.1 | 84.7 | <1 |
| Nc1[nH]ncc1B(O)O | Nc1n[nH]cc1B(O)O | -6.2 | -5.9 | 92 |
| NC(O)n1nnc(O)n1 | NC(O)n1nnc(=O)[nH]1 | 51.7 | 53.3 | <1 |